Geometry, calculated (isolated molecules, Å, at the energy minimum):

C(=N/[C@]12Nc3ncsc3[C@H]1CCS2)/N1CCCCC1, C13H18N4S2

37
C(=N/[C@]12Nc3ncsc3[C@H]1CCS2)/N1CCCCC1 C13H18N4S2
C 1.0896 3.7508 1.2353
C 0.1463 2.5602 1.3662
H 0.2520 0.3892 1.2870
C -0.6787 -2.9100 0.9178
H -2.0102 -5.3954 2.4190
S -1.5880 0.0610 -0.3796
H -1.5859 -1.2442 -3.0418
N -0.8533 -3.6818 2.0253
H -0.1823 -2.8737 -1.9764
H -2.6795 -2.5766 -2.6390
N 0.8947 -0.7534 -1.2884
H -3.4864 -1.3919 -0.6550
H 2.6103 4.4695 -0.1323
N 1.6364 1.2272 -0.0510
H 1.1972 3.7651 -0.9178
C -1.3503 -3.2506 -0.2143
C 2.5886 2.3231 -0.1687
C -0.9378 -2.3819 -1.3603
H 2.3874 0.4765 -1.7616
H -3.4185 -0.1360 -1.9069
C -2.0416 -1.7966 -2.2196
C -0.2363 -1.2225 -0.5635
H 3.3251 2.2410 0.6396
H 1.1079 -1.9627 0.8152
C 0.9054 1.2499 1.2101
S -2.2871 -4.6423 0.0950
H 1.6436 1.1630 2.0178
C 1.6105 0.2832 -1.0254
H 0.5340 4.6873 1.2839
H -0.3517 2.5659 2.3365
C 1.8763 3.6650 -0.0682
H 3.1167 2.2310 -1.1156
C -2.8303 -0.8484 -1.3335
H -0.6277 2.6078 0.5984
C -1.6826 -4.6433 1.7191
H 1.7906 3.7514 2.0757
N 0.1156 -1.7565 0.7770

Rotational constants (GHz): 0.751, 0.186, 0.176

C(=N/[C@]12Nc3ncsc3[C@@H]1CCS2)/N1CCCCC1, C13H18N4S2

37
C(=N/[C@]12Nc3ncsc3[C@@H]1CCS2)/N1CCCCC1 C13H18N4S2
H 1.2608 -0.7871 -3.5479
N -0.6263 1.8996 -0.1121
H 3.4024 -0.3124 1.5453
S -3.7656 2.4002 -2.2245
H -1.1871 -1.9311 0.4293
C 2.4789 -0.8881 1.4697
H -4.8999 3.3864 -0.2819
H 1.4587 0.8904 -4.0731
H -0.8671 0.7322 -4.4585
N -0.7525 -0.4206 -0.8045
C 1.2891 0.0584 1.5635
H -1.0825 -0.5386 -3.2349
H -0.0559 -1.1070 3.5206
H 0.9784 -3.2507 1.6146
C -1.9504 2.1945 -0.5197
H 0.9721 -3.3564 3.3724
H 2.4669 -1.3558 0.4829
N -2.9326 2.7987 0.1931
S 1.5153 0.7425 -1.6798
N 0.0262 -0.6769 1.4949
C -0.6258 -1.0042 0.3260
C -2.1996 1.8655 -1.8218
C -0.5846 0.4004 -3.4606
H 2.5333 -1.4641 3.5393
C 2.4086 -1.9470 2.5652
C -3.9625 2.9599 -0.6009
C 0.9506 0.2378 -3.3666
C -0.0786 -1.6557 2.5758
C -0.2250 0.8867 -1.1054
C -0.8944 1.4261 -2.4014
H 1.3057 0.5800 2.5252
H -1.0477 -2.1462 2.5087
H 1.3416 0.8127 0.7875
C 1.0629 -2.6644 2.5337
H -0.3408 2.3382 -2.6533
H 3.2244 -2.6622 2.4587
H -0.5971 1.5582 0.8404

Rotational constants (GHz): 0.581, 0.220, 0.180

C(=N\[C@]12Nc3ncsc3[C@H]1CCS2)/N1CCCCC1, C13H18N4S2

37
C(=N\[C@]12Nc3ncsc3[C@H]1CCS2)/N1CCCCC1 C13H18N4S2
H 0.5131 -1.0134 2.8606
C -2.2748 2.9250 -0.2407
C 0.3900 -3.0444 2.1411
C 1.8227 -3.4669 2.4443
C -2.6506 2.1160 -1.2672
H 0.0420 -3.5535 1.2395
C 0.2974 -1.5427 1.9228
H -0.2774 -3.3271 2.9558
C 2.7559 -2.9941 1.3354
H 1.8034 0.3010 -0.4860
H 2.1373 -3.0227 3.3934
N -3.2126 3.7520 0.2977
H -0.7783 2.6380 1.0902
H 3.0042 -0.9783 2.0374
H 0.9591 1.8046 -4.0435
H -1.5125 0.8788 -3.8847
C 2.6296 -1.4916 1.1412
C 0.9834 -0.0156 0.1603
H 3.2244 -1.1536 0.2935
N -0.1377 0.5985 0.1940
C -1.5170 1.2781 -1.7470
N 1.2442 -1.1225 0.9026
H -0.6937 -1.2403 1.5974
H 3.7923 -3.2392 1.5697
H -5.2470 4.0923 -0.1193
N -0.9245 2.8156 0.1052
C -0.3949 1.7005 -0.6995
C -4.3345 3.5636 -0.3445
H 1.8866 -4.5486 2.5615
H 0.7710 0.3351 -3.0711
H -1.2707 2.5777 -3.4500
S 1.0108 2.3291 -1.7163
C 0.4807 1.3829 -3.1627
H 2.4988 -3.4960 0.4001
H -1.6933 0.2094 -1.6127
S -4.2959 2.4009 -1.6257
C -1.0313 1.5514 -3.1727

Rotational constants (GHz): 0.587, 0.168, 0.148